**Computed heats of reaction (gas phase, 298.15 K, ±1.8 to 4 kJ/mol)**

| reaction | type | ΔH (kJ/mol) |
| --- | --- | --- |
| O=C(OCc1ccccc1)C(O)S + ClCl -> O=C(OC(Cl)c1ccccc1)C(O)S + Cl | chlorination of a saturated carbon | -118.5 |
| O=C(OCc1ccccc1)C(O)S + ClCl -> O=C(OCc1ccccc1)C(O)(S)Cl + Cl | chlorination of a saturated carbon | -113.6 |
| CC(=O)Nc1cscc1[N+](=O)[O-] + ClCl -> CC(=O)Nc1csc(Cl)c1[N+](=O)[O-] + Cl | chlorination of the aromatic ring | -84.8 |
| CC(=O)Nc1cscc1[N+](=O)[O-] + ClCl -> O=C(CCl)Nc1cscc1[N+](=O)[O-] + Cl | chlorination of a saturated carbon | -107.5 |
| C#CCC(=O)O + [H][H] -> C=CCC(=O)O | hydrogenation of the C#C bond to C=C | -177.7 |
| C#CCC(=O)O -> C#CC + O=C=O | loss of carbon dioxide | -45.3 |
| O=C(C=CCBr)CCO + Br -> O=C(CCO)CC(Br)CBr | addition of hydrogen bromide to the C=C bond | -66.4 |
| O=C(C=CCBr)CCO + C -> C=CC(=O)CCO + CCBr | exchange of groups with methane | 17.6 |
| O=C(C=Cc1ccc(C(F)(F)F)cc1)C[SiH3] + C=CC=C -> O=C(C[SiH3])C1CC=CCC1c1ccc(C(F)(F)F)cc1 | Diels-Alder reaction with 1,3-butadiene | -156.3 |
| O=C(C=Cc1ccc(C(F)(F)F)cc1)C[SiH3] + [H][H] -> OC(C=Cc1ccc(C(F)(F)F)cc1)C[SiH3] | hydrogenation of the C=O bond | -46.6 |
| C=Cc1cccc(NCOC(C)=O)c1 + O[N+](=O)[O-] -> C=Cc1cc(NCOC(C)=O)ccc1[N+](=O)[O-] + O | nitration of the aromatic ring with nitric acid | -118.1 |
| C=Cc1cccc(NCOC(C)=O)c1 + ClCl -> C=Cc1cccc(NCOC(=O)CCl)c1 + Cl | chlorination of a saturated carbon | -94.7 |